Calculated tautomers (gas phase, 298.15 K, ±0.016 eV)

| tautomer A | tautomer B | ΔH (A to B) (eV) | ΔG (A to B) (eV) |
| --- | --- | --- | --- |
| NC(=O)C1CCC1NO | NC(O)=C1CCC1NO | 0.986 | 0.982 |
| NC(=O)C1CCC1NO | N=C(O)C1CCC1NO | 0.579 | 0.585 |
| NC(=O)C1CCCCS1 | NC(O)=C1CCCCS1 | 0.857 | 0.855 |
| NC(=O)C1CCCCS1 | N=C(O)C1CCCCS1 | 0.552 | 0.570 |
| NC(=O)C1CCCN1 | NC(O)=C1CCCN1 | 1.006 | 1.008 |
| NC(=O)C1CCCN1 | N=C(O)C1CCCN1 | 0.513 | 0.540 |
| NC(=O)C1CCCS1 | N=C(O)C1CCCS1 | 0.521 | 0.535 |
| NC(=O)C1CCCS1 | NC(O)=C1CCCS1 | 1.016 | 0.994 |
| NC(=O)C1CNCN1 | NC(O)=C1CNCN1 | 1.117 | 1.108 |
| NC(=O)C1CNCN1 | N=C(O)C1CNCN1 | 0.544 | 0.561 |
| NC(=O)C1CNNC1 | NC(O)=C1CNNC1 | 1.060 | 1.056 |
| NC(=O)C1CNNC1 | N=C(O)C1CNNC1 | 0.513 | 0.544 |
| NC(=O)C1CNOC1 | N=C(O)C1CNOC1 | 0.554 | 0.591 |
| NC(=O)C1CNOC1 | NC(O)=C1CNOC1 | 1.089 | 1.071 |